**Computed bonds broken and formed (isolated molecules, 298.15 K, bond dissociation enthalpies in kcal/mol, machine-learned potential, ±0.5 kcal/mol)**

C=COC(=O)CBr + OO -> C=COC(=O)C(O)Br + O
Broken: C-H in C=COC(=O)CBr 92.6, O-O in OO 50.1
Formed: C-O in C=COC(=O)C(O)Br 91.1, H-O in O 118.6
ΔH = 142.7 - 209.7 = -67.0 kcal/mol